Reaction thermochemistry, computed (gas phase, 298.15 K, ±2 kJ/mol):

| reaction | type | reaction enthalpy (kJ/mol) | Gibbs energy of reaction (kJ/mol) |
| --- | --- | --- | --- |
| CC=C=CC(F)F + [H][H] -> CC=CCC(F)F | hydrogenation of the C=C bond | -176 | -138 |